Relaxed molecules, calculated positions (Å). Atoms in the order of the SMILES, hydrogens last

CC[C@H](OC(C)=O)c1cccs1:

Positions:
C1 -0.601 -2.848 0.437
C2 0.606 -1.931 0.296
C3 0.240 -0.607 -0.348
O4 1.483 0.118 -0.510
C5 1.493 1.050 -1.484
C6 2.788 1.806 -1.480
O7 0.576 1.241 -2.239
C8 -0.729 0.212 0.442
C9 -1.842 0.855 -0.021
C10 -2.542 1.557 0.998
C11 -1.939 1.436 2.217
S12 -0.527 0.471 2.133
H13 -0.307 -3.804 0.865
H14 -1.058 -3.041 -0.534
H15 -1.358 -2.406 1.082
H16 1.054 -1.739 1.273
H17 1.372 -2.401 -0.320
H18 -0.189 -0.768 -1.336
H19 3.627 1.116 -1.471
H20 2.831 2.450 -2.352
H21 2.842 2.408 -0.575
H22 -2.128 0.835 -1.062
H23 -3.444 2.126 0.835
H24 -2.245 1.863 3.156

Bonds of each atom but hydrogen, with their lengths:
C1: C2 1.522, H13 1.088, H14 1.090, H15 1.088
C2: C1 1.522, C3 1.517, H16 1.092, H17 1.090
C3: C2 1.517, O4 1.448, C8 1.495, H18 1.089
O4: C3 1.448, C5 1.348
C5: O4 1.348, C6 1.500, O7 1.203
C6: C5 1.500, H19 1.086, H20 1.085, H21 1.088
O7: C5 1.203
C8: C3 1.495, C9 1.366, S12 1.723
C9: C8 1.366, C10 1.422, H22 1.080
C10: C9 1.422, C11 1.365, H23 1.079
C11: C10 1.365, S12 1.712, H24 1.076
S12: C8 1.723, C11 1.712

Angles: C1–C2–C3 112°, C2–C3–O4 106°, C2–C3–C8 114°, O4–C3–C8 110°, C3–O4–C5 116°, O4–C5–C6 111°, O4–C5–O7 124°, C6–C5–O7 125°, C3–C8–C9 127°, C3–C8–S12 122°, C9–C8–S12 111°, C8–C9–C10 113°, C9–C10–C11 112°, C10–C11–S12 112°, C8–S12–C11 92°

C3 [C@H]: H18, O4, C8 anticlockwise seen from C2

CC(=O)NC(=O)/C=C\[C@H](O)CN:

Positions:
C1 -1.237 0.149 3.499
C2 -1.433 1.518 2.923
O3 -1.898 2.445 3.546
N4 -1.064 1.746 1.592
C5 -0.494 0.884 0.667
O6 -0.231 -0.277 0.911
C7 -0.241 1.535 -0.638
C8 0.536 1.013 -1.594
C9 1.260 -0.293 -1.579
O10 2.348 -0.177 -2.476
C11 0.349 -1.435 -2.028
N12 1.177 -2.635 -2.150
H13 -1.791 -0.587 2.921
H14 -0.190 -0.139 3.445
H15 -1.582 0.176 4.526
H16 -1.227 2.698 1.308
H17 -0.693 2.505 -0.805
H18 0.679 1.581 -2.507
H19 1.612 -0.516 -0.568
H20 2.588 -1.088 -2.685
H21 -0.046 -1.192 -3.014
H22 -0.480 -1.532 -1.325
H23 1.327 -3.051 -1.240
H24 0.728 -3.330 -2.727

Bonds of each atom but hydrogen, with their lengths:
C1: C2 1.498, H13 1.088, H14 1.087, H15 1.084
C2: C1 1.498, O3 1.210, N4 1.400
O3: C2 1.210
N4: C2 1.400, C5 1.387, H16 1.007
C5: N4 1.387, O6 1.215, C7 1.480
O6: C5 1.215
C7: C5 1.480, C8 1.338, H17 1.083
C8: C7 1.338, C9 1.493, H18 1.085
C9: C8 1.493, O10 1.415, C11 1.528, H19 1.094
O10: C9 1.415, H20 0.965
C11: C9 1.528, N12 1.463, H21 1.090, H22 1.091
N12: C11 1.463, H23 1.012, H24 1.009

Angles: C1–C2–O3 124°, C1–C2–N4 119°, O3–C2–N4 118°, C2–N4–C5 130°, N4–C5–O6 123°, N4–C5–C7 113°, O6–C5–C7 124°, C5–C7–C8 124°, C7–C8–C9 128°, C8–C9–O10 107°, C8–C9–C11 111°, O10–C9–C11 109°, C9–C11–N12 107°

C9 [C@H]: H19, O10, C11 anticlockwise seen from C8
C7=C8 Z: C5 and C9 on the same side

O=C(O)CCC(=S)CF:

Positions:
O1 -1.211 -0.011 -1.858
C2 -1.343 -0.941 -1.106
O3 -2.439 -1.722 -1.097
C4 -0.320 -1.405 -0.106
C5 0.763 -0.373 0.110
C6 0.323 0.866 0.834
S7 -1.124 1.087 1.526
C8 1.323 1.991 0.847
F9 2.614 1.521 0.677
H10 -3.027 -1.372 -1.778
H11 -0.833 -1.660 0.819
H12 0.114 -2.326 -0.498
H13 1.594 -0.800 0.677
H14 1.190 -0.061 -0.847
H15 1.100 2.663 0.016
H16 1.272 2.541 1.783

Bonds of each atom but hydrogen, with their lengths:
O1: C2 1.203
C2: O1 1.203, O3 1.346, C4 1.504
O3: C2 1.346, H10 0.965
C4: C2 1.504, C5 1.511, H11 1.088, H12 1.091
C5: C4 1.511, C6 1.501, H13 1.093, H14 1.093
C6: C5 1.501, S7 1.619, C8 1.505
S7: C6 1.619
C8: C6 1.505, F9 1.384, H15 1.092, H16 1.087
F9: C8 1.384

Angles: O1–C2–O3 123°, O1–C2–C4 125°, O3–C2–C4 112°, C2–C4–C5 112°, C4–C5–C6 115°, C5–C6–S7 126°, C5–C6–C8 115°, S7–C6–C8 119°, C6–C8–F9 111°

OC(=S)COc1ccccc1:

Positions:
O1 -1.547 -1.185 -1.936
C2 -0.910 -0.146 -2.466
S3 -1.612 0.999 -3.380
C4 0.574 -0.184 -2.174
O5 0.917 -0.902 -1.019
C6 0.598 -0.340 0.188
C7 0.938 -1.099 1.306
C8 0.663 -0.617 2.574
C9 0.046 0.623 2.742
C10 -0.288 1.370 1.623
C11 -0.017 0.898 0.338
H12 -2.478 -1.103 -2.187
H13 0.953 0.838 -2.155
H14 1.051 -0.711 -3.001
H15 1.414 -2.057 1.156
H16 0.931 -1.210 3.437
H17 -0.170 0.996 3.732
H18 -0.768 2.331 1.736
H19 -0.297 1.499 -0.515

Bonds of each atom but hydrogen, with their lengths:
O1: C2 1.329, H12 0.968
C2: O1 1.329, S3 1.625, C4 1.513
S3: C2 1.625
C4: C2 1.513, O5 1.403, H13 1.090, H14 1.090
O5: C4 1.403, C6 1.369
C6: O5 1.369, C7 1.393, C11 1.390
C7: C6 1.393, C8 1.384, H15 1.080
C8: C7 1.384, C9 1.395, H16 1.081
C9: C8 1.395, C10 1.386, H17 1.080
C10: C9 1.386, C11 1.396, H18 1.080
C11: C6 1.390, C10 1.396, H19 1.080

Angles: O1–C2–S3 125°, O1–C2–C4 112°, S3–C2–C4 123°, C2–C4–O5 114°, C4–O5–C6 117°, O5–C6–C7 115°, O5–C6–C11 124°, C7–C6–C11 120°, C6–C7–C8 120°, C7–C8–C9 121°, C8–C9–C10 119°, C9–C10–C11 121°, C6–C11–C10 119°

C[S@](=O)[C@@H]1C(=O)N[C@H]1Cl:

Positions:
C1 0.350 -2.276 -0.241
S2 -0.083 -0.851 -1.241
O3 0.942 -0.706 -2.295
C4 0.327 0.349 0.050
C5 -0.722 0.420 1.178
O6 -1.110 -0.320 2.036
N7 -1.100 1.673 0.768
C8 -0.124 1.786 -0.285
Cl9 1.120 3.026 -0.001
H10 0.126 -3.160 -0.834
H11 -0.244 -2.259 0.672
H12 1.415 -2.228 -0.024
H13 1.370 0.239 0.340
H14 -1.745 2.344 1.154
H15 -0.521 1.960 -1.279

Bonds of each atom but hydrogen, with their lengths:
C1: S2 1.794, H10 1.088, H11 1.089, H12 1.088
S2: C1 1.794, O3 1.477, C4 1.810
O3: S2 1.477
C4: S2 1.810, C5 1.542, C8 1.543, H13 1.088
C5: C4 1.542, O6 1.198, N7 1.371
O6: C5 1.198
N7: C5 1.371, C8 1.440, H14 1.008
C8: C4 1.543, N7 1.440, Cl9 1.779, H15 1.084
Cl9: C8 1.779

Angles: C1–S2–O3 108°, C1–S2–C4 94°, O3–S2–C4 107°, S2–C4–C5 113°, S2–C4–C8 113°, C5–C4–C8 85°, C4–C5–O6 136°, C4–C5–N7 91°, O6–C5–N7 134°, C5–N7–C8 96°, C4–C8–N7 88°, C4–C8–Cl9 114°, N7–C8–Cl9 114°

FC(F)/C=C/C[SiH3]:

Positions:
F1 -0.617 3.121 -1.650
C2 -0.739 2.387 -0.509
F3 -2.021 2.564 -0.082
C4 -0.474 0.955 -0.780
C5 0.492 0.293 -0.144
C6 0.801 -1.156 -0.320
Si7 0.225 -2.164 1.161
H8 -0.073 2.813 0.240
H9 -1.106 0.483 -1.522
H10 1.086 0.829 0.591
H11 1.877 -1.304 -0.429
H12 0.322 -1.545 -1.220
H13 -1.244 -2.108 1.259
H14 0.658 -3.567 1.014
H15 0.814 -1.600 2.392

Bonds of each atom but hydrogen, with their lengths:
F1: C2 1.362
C2: F1 1.362, F3 1.363, C4 1.481, H8 1.089
F3: C2 1.363
C4: C2 1.481, C5 1.333, H9 1.083
C5: C4 1.333, C6 1.492, H10 1.086
C6: C5 1.492, Si7 1.882, H11 1.092, H12 1.091
Si7: C6 1.882, H13 1.473, H14 1.476, H15 1.477

Angles: F1–C2–F3 106°, F1–C2–C4 111°, F3–C2–C4 111°, C2–C4–C5 122°, C4–C5–C6 125°, C5–C6–Si7 111°

C4=C5 E: C2 and C6 on opposite sides

C=C[C@H](S/C=C\P(C)C)c1ccc([N+](=O)[O-])cc1:

Positions:
C1 -2.885 -2.565 -0.736
C2 -1.798 -2.442 -1.495
C3 -0.929 -1.215 -1.573
S4 0.735 -1.741 -1.032
C5 1.621 -0.261 -1.347
C6 2.489 0.246 -0.462
P7 2.715 -0.400 1.221
C8 4.028 0.754 1.784
C9 3.750 -1.887 0.896
C10 -1.466 -0.034 -0.804
C11 -2.330 0.846 -1.456
C12 -2.886 1.928 -0.789
C13 -2.558 2.115 0.545
N14 -3.130 3.261 1.260
O15 -3.880 4.000 0.638
O16 -2.824 3.409 2.434
C17 -1.699 1.263 1.222
C18 -1.153 0.186 0.537
H19 -3.448 -3.487 -0.731
H20 -3.239 -1.759 -0.109
H21 -1.469 -3.274 -2.107
H22 -0.830 -0.930 -2.624
H23 1.469 0.191 -2.320
H24 3.052 1.129 -0.753
H25 3.609 1.753 1.898
H26 4.391 0.430 2.758
H27 4.869 0.796 1.090
H28 4.613 -1.657 0.272
H29 4.091 -2.288 1.850
H30 3.145 -2.649 0.407
H31 -2.575 0.681 -2.496
H32 -3.555 2.618 -1.278
H33 -1.463 1.451 2.256
H34 -0.460 -0.474 1.043

Bonds of each atom but hydrogen, with their lengths:
C1: C2 1.331, H19 1.080, H20 1.081
C2: C1 1.331, C3 1.506, H21 1.084
C3: C2 1.506, S4 1.827, C10 1.508, H22 1.093
S4: C3 1.827, C5 1.753
C5: S4 1.753, C6 1.339, H23 1.084
C6: C5 1.339, P7 1.817, H24 1.087
P7: C6 1.817, C8 1.836, C9 1.841
C8: P7 1.836, H25 1.089, H26 1.089, H27 1.091
C9: P7 1.841, H28 1.090, H29 1.090, H30 1.089
C10: C3 1.508, C11 1.395, C18 1.395
C11: C10 1.395, C12 1.387, H31 1.081
C12: C11 1.387, C13 1.386, H32 1.078
C13: C12 1.386, N14 1.467, C17 1.386
N14: C13 1.467, O15 1.223, O16 1.222
O15: N14 1.223
O16: N14 1.222
C17: C13 1.386, C18 1.388, H33 1.077
C18: C10 1.395, C17 1.388, H34 1.083

Angles: C1–C2–C3 125°, C2–C3–S4 106°, C2–C3–C10 114°, S4–C3–C10 113°, C3–S4–C5 99°, S4–C5–C6 122°, C5–C6–P7 124°, C6–P7–C8 99°, C6–P7–C9 101°, C8–P7–C9 99°, C3–C10–C11 118°, C3–C10–C18 122°, C11–C10–C18 119°, C10–C11–C12 121°, C11–C12–C13 118°, C12–C13–N14 119°, C12–C13–C17 122°, N14–C13–C17 119°, C13–N14–O15 118°, C13–N14–O16 118°, O15–N14–O16 125°, C13–C17–C18 119°, C10–C18–C17 121°

C3 [C@H]: H22, S4, C10 anticlockwise seen from C2
C5=C6 Z: S4 and P7 on the same side

COc1ccc(OC(C)=O)s1:

Positions:
C1 -2.979 2.754 0.862
O2 -1.615 2.807 0.473
C3 -1.045 1.598 0.305
C4 -1.550 0.342 0.439
C5 -0.574 -0.674 0.160
C6 0.626 -0.135 -0.171
O7 1.845 -0.671 -0.512
C8 2.021 -2.018 -0.593
C9 3.437 -2.313 -0.987
O10 1.162 -2.825 -0.379
S11 0.622 1.600 -0.160
H12 -3.086 2.228 1.812
H13 -3.302 3.783 0.969
H14 -3.575 2.253 0.098
H15 -2.566 0.123 0.722
H16 -0.767 -1.729 0.208
H17 3.650 -1.858 -1.952
H18 3.575 -3.386 -1.038
H19 4.117 -1.879 -0.258

Bonds of each atom but hydrogen, with their lengths:
C1: O2 1.419, H12 1.091, H13 1.084, H14 1.091
O2: C1 1.419, C3 1.347
C3: O2 1.347, C4 1.360, S11 1.731
C4: C3 1.360, C5 1.436, H15 1.077
C5: C4 1.436, C6 1.356, H16 1.074
C6: C5 1.356, O7 1.375, S11 1.735
O7: C6 1.375, C8 1.361
C8: O7 1.361, C9 1.499, O10 1.198
C9: C8 1.499, H17 1.088, H18 1.083, H19 1.087
O10: C8 1.198
S11: C3 1.731, C6 1.735

Angles: C1–O2–C3 114°, O2–C3–C4 131°, O2–C3–S11 116°, C4–C3–S11 113°, C3–C4–C5 112°, C4–C5–C6 112°, C5–C6–O7 134°, C5–C6–S11 113°, O7–C6–S11 113°, C6–O7–C8 121°, O7–C8–C9 109°, O7–C8–O10 124°, C9–C8–O10 126°, C3–S11–C6 90°